## Computed geometry and vibrations (gas phase, Å, at the energy minimum)

### CS(=O)(=O)c1cccc(S(=O)(=O)NCCl)c1, C8H10ClNO4S2

Frequencies (harmonic, cm-1): 24, 34, 42, 66, 105, 114, 132, 203, 223, 234, 252, 260, 280, 314, 334, 359, 383, 433, 449, 460, 497, 517, 536, 549, 596, 603, 673, 689, 697, 766, 790, 823, 831, 941, 963, 977, 979, 996, 1012, 1014, 1105, 1106, 1141, 1150, 1184, 1190, 1217, 1245, 1301, 1330, 1335, 1354, 1385, 1412, 1446, 1458, 1462, 1465, 1496, 1501, 1626, 1632, 3057, 3126, 3164, 3172, 3198, 3201, 3208, 3211, 3216, 3595
Zero-point energy: 489.5 kJ/mol
Entropy at 298.15 K (vibrations below 60 cm^-1 counted as 60): 534.2 J/(mol K)
Rotational constants (GHz): 0.631, 0.271, 0.238

26
CS(=O)(=O)c1cccc(S(=O)(=O)NCCl)c1
C -0.3662 1.2243 3.0154
S -0.1822 -0.5301 2.9219
O -1.2076 -1.1287 3.7231
O 1.1987 -0.8387 3.1386
C -0.5568 -0.8702 1.2263
C -1.8442 -1.2598 0.8733
C -2.1416 -1.5013 -0.4639
C -1.1635 -1.3314 -1.4364
C 0.1157 -0.9324 -1.0577
S 1.3340 -0.6414 -2.2967
O 0.9898 -1.4209 -3.4359
O 2.6096 -0.6949 -1.6680
N 1.1375 0.9187 -2.7793
C 1.5669 2.0107 -1.9854
Cl 0.3641 2.5458 -0.7303
C 0.4423 -0.7155 0.2741
H -0.1184 1.4944 4.0400
H 0.3235 1.6912 2.3171
H -1.3961 1.4851 2.7884
H -2.5871 -1.3909 1.6473
H -3.1325 -1.8250 -0.7468
H -1.3758 -1.5230 -2.4786
H 0.3442 1.0605 -3.3864
H 1.7264 2.8820 -2.6082
H 2.4710 1.7379 -1.4549
H 1.4484 -0.4465 0.5632

### N[C@H](CCF)[C@H]1CO1, C5H10FNO

Frequencies (harmonic, cm-1): 66, 76, 130, 209, 245, 289, 320, 394, 471, 511, 640, 770, 822, 858, 890, 911, 978, 1021, 1039, 1047, 1095, 1110, 1162, 1175, 1178, 1204, 1272, 1279, 1306, 1338, 1399, 1419, 1429, 1438, 1473, 1518, 1532, 1662, 3037, 3060, 3072, 3090, 3117, 3124, 3137, 3211, 3495, 3595
Zero-point energy: 404.4 kJ/mol
Entropy at 298.15 K (vibrations below 60 cm^-1 counted as 60): 381.4 J/(mol K)
Rotational constants (GHz): 4.830, 1.022, 0.985

18
N[C@H](CCF)[C@H]1CO1
N 1.0247 0.6213 -0.8720
C -0.1618 -0.0302 -0.3375
C -0.6809 0.7788 0.8498
C -1.1450 2.1553 0.4508
F -2.2504 2.0396 -0.3927
C 0.0535 -1.4631 0.1011
C 1.0935 -2.3237 -0.4515
O 1.2601 -1.7067 0.8322
H 1.2351 0.2927 -1.8036
H 1.8205 0.4015 -0.2836
H -0.9298 -0.0286 -1.1142
H -1.5069 0.2514 1.3306
H 0.1198 0.8755 1.5879
H -1.4596 2.7372 1.3156
H -0.3702 2.6853 -0.0978
H -0.8175 -1.9476 0.5323
H 0.9654 -3.3976 -0.4248
H 1.7495 -1.9413 -1.2225

### N[C@H](CCF)[C@@H]1CO1, C5H10FNO

Frequencies (harmonic, cm-1): 49, 85, 142, 203, 262, 281, 310, 387, 473, 536, 600, 782, 840, 866, 910, 925, 977, 990, 1044, 1092, 1107, 1127, 1163, 1176, 1198, 1224, 1263, 1274, 1292, 1355, 1401, 1418, 1433, 1459, 1470, 1529, 1532, 1656, 2999, 3040, 3067, 3092, 3122, 3122, 3132, 3223, 3497, 3583
Zero-point energy: 405.0 kJ/mol
Entropy at 298.15 K (vibrations below 60 cm^-1 counted as 60): 380.3 J/(mol K)
Rotational constants (GHz): 5.043, 1.021, 0.984

18
N[C@H](CCF)[C@@H]1CO1
N -0.8468 -0.7039 0.9862
C 0.2014 0.1759 0.4806
C -0.2697 0.9025 -0.7745
C -1.5086 1.7320 -0.5489
F -1.2830 2.6597 0.4649
C 1.4258 -0.6376 0.1463
C 1.3441 -2.0236 -0.3057
O 1.7454 -1.7051 1.0381
H -1.5591 -0.1576 1.4510
H -0.4416 -1.3081 1.6921
H 0.5047 0.9276 1.2185
H 0.5303 1.5444 -1.1485
H -0.5003 0.1626 -1.5445
H -2.3505 1.1129 -0.2425
H -1.7840 2.2874 -1.4437
H 2.2860 -0.0514 -0.1608
H 2.1341 -2.4280 -0.9244
H 0.3717 -2.4895 -0.3844

### CCOc1cnc(SC)o1, C6H9NO2S

Frequencies (harmonic, cm-1): 48, 75, 92, 112, 154, 202, 203, 252, 284, 342, 360, 502, 539, 661, 698, 734, 742, 760, 832, 918, 962, 990, 1000, 1026, 1101, 1129, 1149, 1192, 1210, 1292, 1311, 1358, 1363, 1410, 1442, 1466, 1484, 1494, 1511, 1532, 1563, 1672, 3026, 3055, 3064, 3070, 3137, 3144, 3164, 3169, 3290
Zero-point energy: 390.5 kJ/mol
Entropy at 298.15 K (vibrations below 60 cm^-1 counted as 60): 430.1 J/(mol K)
Rotational constants (GHz): 4.783, 0.488, 0.446

19
CCOc1cnc(SC)o1
C -0.1896 -1.8722 -3.4376
C -0.4091 -0.7988 -2.4052
O 0.2152 -1.2302 -1.1919
C 0.0958 -0.3487 -0.2063
C -0.4755 0.8643 -0.0383
N -0.2342 1.2808 1.2799
C 0.4449 0.3168 1.7963
S 1.0888 0.1542 3.4001
C 0.4913 1.7232 4.0461
O 0.6942 -0.7275 0.9543
H 0.8736 -2.0186 -3.6141
H -0.6218 -2.8138 -3.1066
H -0.6612 -1.5824 -4.3750
H 0.0383 0.1501 -2.7099
H -1.4719 -0.6350 -2.2127
H -1.0258 1.4648 -0.7368
H 0.8328 1.7694 5.0770
H 0.9069 2.5466 3.4743
H -0.5926 1.7569 4.0065

### CSCS(=O)(=O)c1nc2c([nH]1)CN2, C6H9N3O2S2

Frequencies (harmonic, cm-1): 37, 51, 74, 119, 140, 156, 174, 207, 245, 288, 304, 318, 337, 386, 496, 522, 552, 592, 683, 699, 717, 746, 765, 789, 807, 834, 863, 912, 985, 989, 1007, 1010, 1094, 1129, 1140, 1156, 1194, 1233, 1244, 1311, 1355, 1364, 1380, 1389, 1409, 1434, 1462, 1474, 1492, 1499, 1582, 3052, 3063, 3085, 3141, 3145, 3154, 3165, 3517, 3641
Zero-point energy: 425.3 kJ/mol
Entropy at 298.15 K (vibrations below 60 cm^-1 counted as 60): 475.2 J/(mol K)
Rotational constants (GHz): 1.105, 0.437, 0.381

22
CSCS(=O)(=O)c1nc2c([nH]1)CN2
C 1.0384 2.7939 2.0063
S 0.3058 1.1559 2.1868
C 1.7010 0.1332 1.7334
S 1.9378 -0.0241 -0.0270
O 2.9818 -0.9737 -0.2375
O 2.0068 1.2793 -0.6313
C 0.3995 -0.6866 -0.5534
N -0.1222 -1.8250 -0.1178
C -1.3591 -1.7613 -0.6839
C -1.5842 -0.6461 -1.4219
N -0.3950 0.0366 -1.4073
C -2.7058 -1.3954 -2.1528
N -2.3892 -2.5801 -1.2626
H 1.3547 2.9629 0.9818
H 0.2594 3.5032 2.2752
H 1.8763 2.9104 2.6897
H 2.6447 0.5123 2.1275
H 1.5301 -0.8786 2.0972
H -0.1477 0.9562 -1.7327
H -2.4829 -1.6318 -3.1890
H -3.7119 -0.9973 -2.0463
H -3.1385 -2.8435 -0.6342

### O=C[C@]1(O)C[C@H]2OC[C@@H]([C@H](O)c3cc4ccncc4nn3)[C@@H]21, C15H15N3O4

Frequencies (harmonic, cm-1): 15, 26, 43, 64, 96, 111, 153, 165, 174, 181, 206, 253, 275, 300, 311, 329, 377, 392, 399, 422, 444, 465, 476, 483, 496, 529, 543, 559, 582, 597, 662, 672, 721, 735, 789, 805, 812, 824, 830, 844, 876, 905, 917, 933, 942, 959, 970, 996, 1000, 1020, 1042, 1046, 1074, 1097, 1110, 1116, 1131, 1139, 1146, 1172, 1186, 1210, 1222, 1223, 1228, 1250, 1272, 1280, 1287, 1297, 1306, 1327, 1344, 1359, 1379, 1393, 1407, 1431, 1436, 1438, 1438, 1457, 1461, 1492, 1512, 1514, 1581, 1630, 1661, 1758, 2972, 3000, 3009, 3016, 3056, 3073, 3085, 3130, 3157, 3178, 3188, 3189, 3204, 3686, 3696
Zero-point energy: 760.6 kJ/mol
Entropy at 298.15 K (vibrations below 60 cm^-1 counted as 60): 568.9 J/(mol K)
Rotational constants (GHz): 0.473, 0.216, 0.163

37
O=C[C@]1(O)C[C@H]2OC[C@@H]([C@H](O)c3cc4ccncc4nn3)[C@@H]21
O 1.3600 -2.6169 -1.0249
C 0.3636 -2.1273 -1.5057
C -0.8877 -1.9580 -0.6899
O -0.6741 -2.4195 0.6046
C -2.1879 -2.4911 -1.4284
C -2.2933 -1.0700 -2.0097
O -3.3740 -0.1868 -2.1717
C -2.7590 1.1108 -1.9053
C -1.3611 0.8983 -1.1969
C -1.1494 1.8874 -0.0576
O -1.2890 3.2080 -0.5239
C 0.2051 1.6588 0.5739
C 0.4763 0.5771 1.3780
C 1.7900 0.4397 1.8441
C 2.2777 -0.6030 2.6689
C 3.5945 -0.5862 3.0329
N 4.4891 0.3793 2.6574
C 4.0509 1.3461 1.8954
C 2.7027 1.4357 1.4470
N 2.3672 2.4849 0.6575
N 1.1398 2.5817 0.2332
C -1.5616 -0.5531 -0.8161
H 0.3420 -1.7900 -2.5519
H 0.2173 -2.7992 0.6072
H -2.0885 -3.3294 -2.1129
H -2.9307 -2.6992 -0.6617
H -1.6578 -1.0265 -2.9044
H -2.6355 1.6456 -2.8446
H -3.4397 1.6701 -1.2666
H -0.5563 1.0264 -1.9244
H -1.9232 1.7115 0.6975
H -0.3946 3.5738 -0.5752
H -0.2832 -0.1520 1.6285
H 1.6178 -1.3933 2.9985
H 4.0016 -1.3676 3.6591
H 4.7465 2.1180 1.5896
H -2.2953 -0.5842 -0.0016